Vibrations, computed (isolated molecules, harmonic)

N#CCCSCOc1ccccc1, C10H11NOS

Vibrational wavenumbers, cm⁻¹: 18, 38, 51, 87, 94, 148, 183, 233, 287, 311, 365, 387, 418, 488, 495, 517, 571, 623, 702, 719, 742, 764, 783, 795, 830, 901, 938, 941, 978, 999, 1015, 1024, 1044, 1046, 1067, 1107, 1172, 1190, 1196, 1240, 1259, 1290, 1319, 1329, 1355, 1360, 1365, 1466, 1482, 1485, 1495, 1533, 1640, 1651, 2295, 3056, 3064, 3081, 3117, 3133, 3139, 3186, 3193, 3203, 3213, 3224
Zero-point energy: 5.173 eV
Entropy at 298.15 K (vibrations below 60 cm^-1 counted as 60): 473.5 J/(mol K)
Rotational constants (GHz): 1.041, 0.422, 0.342

N#CCCSCc1ccc(F)cc1, C10H10FNS

Vibrational wavenumbers, cm⁻¹: 32, 51, 60, 95, 121, 150, 201, 285, 313, 327, 365, 373, 422, 424, 483, 538, 555, 642, 667, 702, 749, 773, 802, 834, 854, 857, 900, 928, 964, 983, 987, 1035, 1043, 1111, 1173, 1179, 1199, 1230, 1243, 1265, 1280, 1322, 1327, 1342, 1366, 1448, 1465, 1472, 1483, 1552, 1644, 1658, 2298, 3057, 3061, 3068, 3110, 3122, 3136, 3184, 3189, 3215, 3216
Zero-point energy: 4.831 eV
Entropy at 298.15 K (vibrations below 60 cm^-1 counted as 60): 467.4 J/(mol K)
Rotational constants (GHz): 1.204, 0.417, 0.359

N#CCCSCc1ccc(N)cc1, C10H12N2S

Vibrational wavenumbers, cm⁻¹: 34, 52, 59, 93, 118, 149, 196, 281, 284, 305, 325, 360, 372, 402, 418, 488, 534, 554, 633, 648, 668, 705, 752, 782, 802, 834, 844, 857, 898, 927, 960, 980, 985, 1034, 1043, 1092, 1144, 1173, 1199, 1201, 1234, 1242, 1279, 1306, 1326, 1344, 1361, 1365, 1464, 1468, 1472, 1485, 1559, 1633, 1657, 1674, 2297, 3056, 3061, 3063, 3109, 3122, 3130, 3167, 3171, 3184, 3188, 3566, 3668
Zero-point energy: 5.507 eV
Entropy at 298.15 K (vibrations below 60 cm^-1 counted as 60): 476.7 J/(mol K)
Rotational constants (GHz): 1.199, 0.428, 0.368

N#CCCSCc1ccco1, C8H9NOS

Vibrational wavenumbers, cm⁻¹: 38, 54, 74, 106, 131, 171, 259, 320, 340, 355, 374, 553, 611, 622, 676, 722, 740, 755, 800, 840, 879, 889, 902, 926, 955, 984, 1032, 1042, 1101, 1159, 1189, 1201, 1241, 1248, 1288, 1296, 1330, 1365, 1426, 1462, 1466, 1472, 1546, 1636, 2297, 3055, 3060, 3077, 3110, 3121, 3148, 3256, 3267, 3292
Zero-point energy: 4.232 eV
Entropy at 298.15 K (vibrations below 60 cm^-1 counted as 60): 436.1 J/(mol K)
Rotational constants (GHz): 1.467, 0.721, 0.580